## Calculated electron affinities of radicals (isolated molecules, 298.15 K, machine-learned potential, ±2 kJ/mol)

radical	anion	electron affinity (kJ/mol)
FC(F)(F)C1=CC=C[N]1	FC(F)(F)c1ccc[n-]1	280.9
[O]c1csc(C2CC2)n1	[O-]c1csc(C2CC2)n1	203.0
CSC1C[CH]C(=O)N1	CSC1C[CH-]C(=O)N1	162.3
CSC1CCC(=O)[N]1	CSC1CCC(=O)[N-]1	281.3
ClC1=N[N]N=N1	Clc1nn[n-]n1	417.1
COC(=O)[C](N)C#N	COC(=O)[C-](N)C#N	193.2
COC(=O)C([NH])C#N	COC(=O)C([NH-])C#N	195.9
[CH2]C(=O)c1ccncc1C(C)(C)C	[CH2-]C(=O)c1ccncc1C(C)(C)C	238.4
[C]#CC1(C)CCCNC1	[C-]#CC1(C)CCCNC1	301.1
C#CC1(C)CCC[N]C1	C#CC1(C)CCC[N-]C1	104.4
CSc1ncccc1C[O]	CSc1ncccc1C[O-]	227.1